Relaxed molecules: calculated positions (Å); atoms in the order of the SMILES, hydrogens last

C=CC/N=C\Oc1ccccc1

atom x y z
C1 0.957 2.613 1.986
C2 -0.053 3.173 1.325
C3 -0.303 3.064 -0.151
N4 0.745 2.337 -0.849
C5 0.612 1.095 -0.988
O6 -0.483 0.389 -0.571
C7 -0.358 -0.984 -0.520
C8 -1.440 -1.737 -0.959
C9 -1.375 -3.122 -0.886
C10 -0.238 -3.749 -0.384
C11 0.834 -2.982 0.055
C12 0.778 -1.593 -0.002
H13 1.057 2.742 3.053
H14 1.707 2.026 1.476
H15 -0.781 3.767 1.865
H16 -0.337 4.070 -0.572
H17 -1.287 2.614 -0.307
H18 1.367 0.499 -1.491
H19 -2.309 -1.230 -1.350
H20 -2.213 -3.712 -1.225
H21 -0.190 -4.826 -0.334
H22 1.716 -3.462 0.456
H23 1.595 -0.991 0.371

Bonds of each atom but hydrogen, with their lengths:
C1: C2 1.331, H13 1.079, H14 1.080
C2: C1 1.331, C3 1.501, H15 1.084
C3: C2 1.501, N4 1.454, H16 1.091, H17 1.093
N4: C3 1.454, C5 1.257
C5: N4 1.257, O6 1.368, H18 1.085
O6: C5 1.368, C7 1.380
C7: O6 1.380, C8 1.389, C12 1.389
C8: C7 1.389, C9 1.388, H19 1.079
C9: C8 1.388, C10 1.392, H20 1.079
C10: C9 1.392, C11 1.389, H21 1.079
C11: C10 1.389, C12 1.391, H22 1.081
C12: C7 1.389, C11 1.391, H23 1.081

Double bonds: C1=C2, N4=C5
Aromatic bonds: C7:C8, C7:C12, C8:C9, C9:C10, C10:C11, C11:C12

N4=C5 Z: C3 and O6 on the same side

C=C[C@@H](N/C=C\Br)C(C)C

atom x y z
C1 1.758 1.699 0.704
C2 0.969 1.508 -0.352
C3 0.214 0.242 -0.665
N4 0.425 -0.819 0.302
C5 1.598 -1.533 0.261
C6 2.201 -2.140 1.289
Br7 1.514 -1.990 3.040
C8 -1.288 0.522 -0.846
C9 -1.994 -0.674 -1.470
C10 -1.956 0.928 0.462
H11 2.262 2.642 0.855
H12 1.929 0.922 1.438
H13 0.837 2.314 -1.068
H14 0.583 -0.138 -1.624
H15 0.118 -0.603 1.239
H16 2.042 -1.637 -0.722
H17 3.081 -2.749 1.194
H18 -1.356 1.366 -1.538
H19 -1.921 -1.541 -0.815
H20 -3.050 -0.455 -1.631
H21 -1.553 -0.936 -2.432
H22 -2.987 1.229 0.282
H23 -1.984 0.089 1.160
H24 -1.437 1.758 0.941

Bonds of each atom but hydrogen, with their lengths:
C1: C2 1.332, H11 1.080, H12 1.082
C2: C1 1.332, C3 1.507, H13 1.086
C3: C2 1.507, N4 1.451, C8 1.539, H14 1.096
N4: C3 1.451, C5 1.374, H15 1.009
C5: N4 1.374, C6 1.337, H16 1.084
C6: C5 1.337, Br7 1.887, H17 1.074
Br7: C6 1.887
C8: C3 1.539, C9 1.523, C10 1.524, H18 1.094
C9: C8 1.523, H19 1.089, H20 1.090, H21 1.090
C10: C8 1.524, H22 1.089, H23 1.092, H24 1.090

Double bonds: C1=C2, C5=C6

C3 [C@@H]: H14, N4, C8 clockwise seen from C2
C5=C6 Z: N4 and Br7 on the same side

N#C[C@@H]1C=C1C(F)(F)F

atom x y z
N1 -2.319 1.383 1.673
C2 -1.659 1.110 0.763
C3 -0.842 0.772 -0.389
C4 -0.837 -0.651 -0.903
C5 0.218 -0.279 -0.264
C6 1.564 -0.568 0.279
F7 2.472 0.254 -0.247
F8 1.587 -0.409 1.600
F9 1.931 -1.818 0.004
H10 -0.704 1.592 -1.083
H11 -1.409 -1.386 -1.433

Bonds of each atom but hydrogen, with their lengths:
N1: C2 1.157
C2: N1 1.157, C3 1.452
C3: C2 1.452, C4 1.513, C5 1.498, H10 1.083
C4: C3 1.513, C5 1.288, H11 1.072
C5: C3 1.498, C4 1.288, C6 1.480
C6: C5 1.480, F7 1.333, F8 1.331, F9 1.331
F7: C6 1.333
F8: C6 1.331
F9: C6 1.331

Double bond: C4=C5
Triple bond: N1#C2

C[Si](C)(C)/C=C/C=N\OC(F)(F)F

atom x y z
C1 1.644 -1.585 0.363
Si2 1.615 -0.312 -0.997
C3 1.653 -1.134 -2.673
C4 3.061 0.858 -0.832
C5 0.034 0.680 -0.862
C6 -0.884 0.507 0.104
C7 -2.094 1.314 0.157
N8 -3.043 1.273 1.015
O9 -2.773 0.270 1.989
C10 -3.778 0.273 2.904
F11 -3.875 1.429 3.547
F12 -4.959 0.008 2.365
F13 -3.484 -0.676 3.777
H14 0.797 -2.268 0.290
H15 2.556 -2.181 0.302
H16 1.620 -1.120 1.349
H17 1.632 -0.394 -3.474
H18 2.562 -1.727 -2.792
H19 0.799 -1.798 -2.807
H20 4.006 0.317 -0.904
H21 3.040 1.374 0.128
H22 3.049 1.613 -1.619
H23 -0.174 1.452 -1.602
H24 -0.754 -0.236 0.879
H25 -2.254 2.064 -0.609

Bonds of each atom but hydrogen, with their lengths:
C1: Si2 1.863, H14 1.091, H15 1.091, H16 1.090
Si2: C1 1.863, C3 1.867, C4 1.867, C5 1.871
C3: Si2 1.867, H17 1.091, H18 1.092, H19 1.090
C4: Si2 1.867, H20 1.091, H21 1.090, H22 1.091
C5: Si2 1.871, C6 1.344, H23 1.089
C6: C5 1.344, C7 1.455, H24 1.081
C7: C6 1.455, N8 1.280, H25 1.084
N8: C7 1.280, O9 1.424
O9: N8 1.424, C10 1.359
C10: O9 1.359, F11 1.326, F12 1.325, F13 1.323
F11: C10 1.326
F12: C10 1.325
F13: C10 1.323

Double bonds: C5=C6, C7=N8

C5=C6 E: Si2 and C7 on opposite sides
C7=N8 Z: C6 and O9 on the same side

O=N[C@@H](CC(F)F)c1cccs1

atom x y z
O1 2.471 0.225 1.998
N2 1.805 1.015 1.382
C3 1.118 0.421 0.163
C4 1.566 -0.997 -0.139
C5 0.936 -1.507 -1.405
F6 1.385 -2.762 -1.668
F7 1.308 -0.722 -2.457
C8 -0.352 0.575 0.386
C9 -1.205 1.451 -0.226
C10 -2.544 1.331 0.235
C11 -2.677 0.367 1.193
S12 -1.186 -0.394 1.541
H13 1.401 1.101 -0.643
H14 1.296 -1.667 0.676
H15 2.648 -1.038 -0.256
H16 -0.153 -1.534 -1.383
H17 -0.881 2.149 -0.983
H18 -3.367 1.926 -0.128
H19 -3.570 0.064 1.713

Bonds of each atom but hydrogen, with their lengths:
O1: N2 1.203
N2: O1 1.203, C3 1.520
C3: N2 1.520, C4 1.517, C8 1.495, H13 1.092
C4: C3 1.517, C5 1.503, H14 1.089, H15 1.089
C5: C4 1.503, F6 1.359, F7 1.364, H16 1.090
F6: C5 1.359
F7: C5 1.364
C8: C3 1.495, C9 1.367, S12 1.723
C9: C8 1.367, C10 1.421, H17 1.079
C10: C9 1.421, C11 1.366, H18 1.078
C11: C10 1.366, S12 1.710, H19 1.077
S12: C8 1.723, C11 1.710

Double bond: O1=N2
Aromatic bonds: C8:C9, C8:S12, C9:C10, C10:C11, C11:S12

C3 [C@@H]: H13, C4, C8 clockwise seen from N2

CC(=O)CC(=O)CCC=O

atom x y z
C1 -0.892 1.877 1.593
C2 -1.333 0.479 1.276
O3 -2.398 0.218 0.764
C4 -0.345 -0.631 1.624
C5 0.674 -0.762 0.508
O6 1.816 -0.387 0.643
C7 0.179 -1.384 -0.780
C8 0.970 -0.888 -1.973
C9 0.803 0.592 -2.170
O10 0.138 1.291 -1.443
H11 0.110 2.045 1.201
H12 -1.589 2.592 1.165
H13 -0.849 2.000 2.676
H14 0.190 -0.403 2.543
H15 -0.910 -1.557 1.717
H16 -0.884 -1.172 -0.893
H17 0.282 -2.466 -0.673
H18 0.667 -1.390 -2.895
H19 2.038 -1.081 -1.848
H20 1.332 1.029 -3.034

Bonds of each atom but hydrogen, with their lengths:
C1: C2 1.500, H11 1.089, H12 1.086, H13 1.091
C2: C1 1.500, O3 1.210, C4 1.526
O3: C2 1.210
C4: C2 1.526, C5 1.517, H14 1.088, H15 1.089
C5: C4 1.517, O6 1.210, C7 1.514
O6: C5 1.210
C7: C5 1.514, C8 1.515, H16 1.090, H17 1.092
C8: C7 1.515, C9 1.502, H18 1.093, H19 1.092
C9: C8 1.502, O10 1.208, H20 1.103
O10: C9 1.208

Double bonds: C2=O3, C5=O6, C9=O10

C#CCC(=C)CO/C=C\C=C

atom x y z
C1 2.913 -2.254 -1.974
C2 1.891 -1.978 -1.399
C3 0.652 -1.644 -0.706
C4 -0.349 -0.884 -1.541
C5 -0.141 -0.505 -2.800
C6 -1.640 -0.580 -0.839
O7 -1.432 0.048 0.425
C8 -0.916 1.304 0.341
C9 -0.400 1.927 1.408
C10 -0.301 1.336 2.728
C11 0.220 1.973 3.786
H12 3.820 -2.497 -2.470
H13 0.183 -2.562 -0.341
H14 0.881 -1.054 0.185
H15 -0.895 0.052 -3.339
H16 0.776 -0.751 -3.317
H17 -2.179 -1.497 -0.606
H18 -2.276 0.048 -1.469
H19 -0.963 1.771 -0.635
H20 -0.044 2.938 1.264
H21 -0.671 0.326 2.840
H22 0.279 1.500 4.754
H23 0.593 2.985 3.701

Bonds of each atom but hydrogen, with their lengths:
C1: C2 1.205, H12 1.062
C2: C1 1.205, C3 1.458
C3: C2 1.458, C4 1.509, H13 1.094, H14 1.093
C4: C3 1.509, C5 1.331, C6 1.501
C5: C4 1.331, H15 1.081, H16 1.081
C6: C4 1.501, O7 1.427, H17 1.089, H18 1.094
O7: C6 1.427, C8 1.360
C8: O7 1.360, C9 1.339, H19 1.083
C9: C8 1.339, C10 1.450, H20 1.081
C10: C9 1.450, C11 1.340, H21 1.081
C11: C10 1.340, H22 1.079, H23 1.082

Double bonds: C4=C5, C8=C9, C10=C11
Triple bond: C1#C2

C8=C9 Z: O7 and C10 on the same side

ClC/N=C/C=C/c1cccs1

atom x y z
Cl1 2.565 -1.703 -4.481
C2 3.058 -0.796 -3.021
N3 1.934 -0.074 -2.498
C4 1.506 -0.466 -1.359
C5 0.383 0.177 -0.711
C6 -0.060 -0.233 0.491
C7 -1.165 0.328 1.232
C8 -1.624 -0.096 2.457
C9 -2.729 0.656 2.929
C10 -3.093 1.640 2.053
S11 -2.101 1.660 0.660
H12 3.824 -0.100 -3.343
H13 3.472 -1.530 -2.326
H14 1.970 -1.306 -0.828
H15 -0.080 0.999 -1.244
H16 0.441 -1.065 0.976
H17 -1.176 -0.922 2.990
H18 -3.231 0.476 3.866
H19 -3.893 2.355 2.154

Bonds of each atom but hydrogen, with their lengths:
Cl1: C2 1.788
C2: Cl1 1.788, N3 1.435, H12 1.084, H13 1.092
N3: C2 1.435, C4 1.278
C4: N3 1.278, C5 1.447, H14 1.097
C5: C4 1.447, C6 1.345, H15 1.084
C6: C5 1.345, C7 1.444, H16 1.086
C7: C6 1.444, C8 1.375, S11 1.726
C8: C7 1.375, C9 1.418, H17 1.080
C9: C8 1.418, C10 1.367, H18 1.078
C10: C9 1.367, S11 1.710, H19 1.078
S11: C7 1.726, C10 1.710

Double bonds: N3=C4, C5=C6
Aromatic bonds: C7:C8, C7:S11, C8:C9, C9:C10, C10:S11

N3=C4 E: C2 and C5 on opposite sides
C5=C6 E: C4 and C7 on opposite sides